Calculated proton affinities (isolated molecules, 298.15 K, from a machine-learned potential, ±0.02 eV)

**NC(=O)C1CCCC([N+](=O)[O-])C1**

| ion formed | atom | proton affinity (eV) |
| --- | --- | --- |
| NC(=[OH+])C1CCCC([N+](=O)[O-])C1 | O | 9.062 |

**CC(C)C1CC(C(N)=O)C(=O)O1**

| ion formed | atom | proton affinity (eV) |
| --- | --- | --- |
| CC(C)C1CC(C(N)=[OH+])C(=O)O1 | O | 9.184 |
| CC(C)C1CC(C(N)=O)C(=[OH+])O1 | O | 9.115 |